**Electron affinities of radicals, calculated (gas phase, 298.15 K, machine-learned potential, ±2 kJ/mol)**

radical,anion,electron affinity (kJ/mol)
CN(C)[CH]C(=O)Nc1cccc(Cl)c1,CN(C)[CH-]C(=O)Nc1cccc(Cl)c1,172
[CH2]C(=O)Cc1ccc([N+](=O)[O-])cc1,[CH2-]C(=O)Cc1ccc([N+](=O)[O-])cc1,237
CC(=O)[CH]c1ccc([N+](=O)[O-])cc1,CC(=O)[CH-]c1ccc([N+](=O)[O-])cc1,273
CN(C)CC(=O)[N]c1cccc(Cl)c1,CN(C)CC(=O)[N-]c1cccc(Cl)c1,299
CN(C)CC1=N[N]N=N1,CN(C)Cc1nn[n-]n1,389